## Reaction thermochemistry, calculated (gas phase, 298.15 K, ±1.8 to 4 kJ/mol)

| reaction | type | reaction enthalpy (kJ/mol) | Gibbs energy of reaction (kJ/mol) | log10 K |
| --- | --- | --- | --- | --- |
| CCC(=S)CC(N)=O + chlorine (ClCl) → NC(=O)CC(=S)CCCl + hydrogen chloride (Cl) | chlorination of a saturated carbon | -117 | -115 | 20.1 |
| CCC(=S)CC(N)=O + chlorine (ClCl) → CCC(=S)C(Cl)C(N)=O + hydrogen chloride (Cl) | chlorination of a saturated carbon | -108 | -107 | 18.7 |
| CCC(=S)CC(N)=O + methane (C) → CCC(N)=O + CCC=S | exchange of groups with methane | 33 | 17 | -3.1 |
| CCC(=S)CC(N)=O + water (O) → CCC(=S)CC(=O)O + ammonia (N) | hydrolysis of the C(=O)-N bond | 9 | 7 | -1.3 |
| CCC(=S)CCC(C)=O + hydroxylamine (NO) → CCC(=S)CCC(C)=NO + water (O) | oxime formation | -34 | -26 | 4.5 |
| CCC(=S)CCC(C)=O + methane (C) → ethane (CC) + CC(=O)CCC(C)=S | exchange of groups with methane | 11 | 6 | -1.0 |
| CCC(=S)CCC(C)=O + methylamine (CN) → CCC(=S)CCC(C)=NC + water (O) | imine formation with methylamine | 7 | 12 | -2.2 |
| CCC(=S)CCC(C)=O + chlorine (ClCl) → CCC(=S)C(Cl)CC(C)=O + hydrogen chloride (Cl) | chlorination of a saturated carbon | -116 | -114 | 19.9 |
| CCC(=S)CCC(C)=O + hydrogen ([H][H]) → CCC(=S)CCC(C)O | hydrogenation of the C=O bond | -51 | -13 | 2.3 |
| CCC(=S)CCC(C)=O + hydrogen cyanide (C#N) → CCC(=S)CCC(C)(O)C#N | addition of hydrogen cyanide to the carbonyl group | -36 | 15 | -2.6 |
| CCC(=S)CCC(C)=O + chlorine (ClCl) → CC(=O)CCC(=S)C(C)Cl + hydrogen chloride (Cl) | chlorination of a saturated carbon | -122 | -118 | 20.7 |
| CCC(=S)CCC(C)=O + methanol (CO) → CCC(=S)CCC(C)(O)OC | addition of methanol to the carbonyl group | -34 | 24 | -4.2 |
| CCC(=S)CCOC + chlorine (ClCl) → CCC(=S)C(Cl)COC + hydrogen chloride (Cl) | chlorination of a saturated carbon | -110 | -108 | 18.9 |
| CCC(=S)CCOC + methane (C) → propane (CCC) + COCCC=S | exchange of groups with methane | 38 | 29 | -5.2 |
| CCC(=S)CCOC + chlorine (ClCl) → COCCC(=S)C(C)Cl + hydrogen chloride (Cl) | chlorination of a saturated carbon | -120 | -117 | 20.6 |
| CCC(=S)CN(C)C + chlorine (ClCl) → CN(C)CC(=S)CCCl + hydrogen chloride (Cl) | chlorination of a saturated carbon | -119 | -116 | 20.2 |
| CCC(=S)CN(C)C + methane (C) → propane (CCC) + CN(C)CC=S | exchange of groups with methane | 35 | 26 | -4.6 |
| CCC(=S)CN(C)C + methane (C) → CCC(C)=S + trimethylamine (CN(C)C) | exchange of groups with methane | 16 | 8 | -1.5 |
| CCC(=S)CN(C)C + chlorine (ClCl) → CCC(=S)CN(C)CCl + hydrogen chloride (Cl) | chlorination of a saturated carbon | -141 | -139 | 24.4 |
| CCC(=S)Cc1ccc(OC)cc1 + chlorine (ClCl) → CCC(=S)C(Cl)c1ccc(OC)cc1 + hydrogen chloride (Cl) | chlorination of a saturated carbon | -118 | -114 | 20.0 |
| CCC(=S)Cc1ccc(OC)cc1 + nitric acid (O[N+](=O)[O-]) → CCC(=S)Cc1ccc(OC)cc1[N+](=O)[O-] + water (O) | nitration of the aromatic ring with nitric acid | -122 | -114 | 20.0 |
| CCC(=S)Cc1ccc(OC)cc1 + methane (C) → propane (CCC) + COc1ccc(CC=S)cc1 | exchange of groups with methane | 34 | 25 | -4.4 |
| CCC(=S)Cc1ccc(OC)cc1 + chlorine (ClCl) → CCC(=S)Cc1ccc(OC)c(Cl)c1 + hydrogen chloride (Cl) | chlorination of the aromatic ring | -116 | -113 | 19.7 |
| CCC(=S)Cc1ccc(OC)cc1 + chlorine (ClCl) → CCC(=S)Cc1ccc(OC)cc1Cl + hydrogen chloride (Cl) | chlorination of the aromatic ring | -125 | -122 | 21.4 |
| CCC(=S)Cc1ccc(OC)cc1 + nitric acid (O[N+](=O)[O-]) → CCC(=S)Cc1ccc(OC)c([N+](=O)[O-])c1 + water (O) | nitration of the aromatic ring with nitric acid | -103 | -98 | 17.1 |
| CCC(=S)Cc1ccc(OC)cc1 + chlorine (ClCl) → CCC(=S)Cc1ccc(OCCl)cc1 + hydrogen chloride (Cl) | chlorination of a saturated carbon | -126 | -123 | 21.5 |
| CCCC=S + methane (C) → C=S + butane (CCCC) | exchange of groups with methane | 35 | 33 | -5.7 |
| CCCC=S + chlorine (ClCl) → S=CCCCCl + hydrogen chloride (Cl) | chlorination of a saturated carbon | -119 | -117 | 20.5 |
| CCCC=S + chlorine (ClCl) → CCC(Cl)C=S + hydrogen chloride (Cl) | chlorination of a saturated carbon | -124 | -121 | 21.2 |
| CCCC=S + methane (C) → CC=S + propane (CCC) | exchange of groups with methane | 10 | 5 | -0.9 |
| CN(C)C(=S)CCc1ccccc1 + methane (C) → CC(=S)N(C)C + ethylbenzene (CCc1ccccc1) | exchange of groups with methane | 21 | 4 | -0.7 |
| CN(C)C(=S)CCc1ccccc1 + nitric acid (O[N+](=O)[O-]) → CN(C)C(=S)CCc1ccc([N+](=O)[O-])cc1 + water (O) | nitration of the aromatic ring with nitric acid | -128 | -122 | 21.3 |
| CN(C)C(=S)CCc1ccccc1 + chlorine (ClCl) → CN(CCl)C(=S)CCc1ccccc1 + hydrogen chloride (Cl) | chlorination of a saturated carbon | -126 | -123 | 21.5 |
| CN(C)C(=S)CCc1ccccc1 + methane (C) → CCCc1ccccc1 + CN(C)C=S | exchange of groups with methane | 27 | 11 | -1.9 |
| CN(C)C(=S)CCc1ccccc1 + chlorine (ClCl) → CN(C)C(=S)CC(Cl)c1ccccc1 + hydrogen chloride (Cl) | chlorination of a saturated carbon | -123 | -120 | 21.0 |
| CN(C)C(=S)CCc1ccccc1 + nitric acid (O[N+](=O)[O-]) → CN(C)C(=S)CCc1ccccc1[N+](=O)[O-] + water (O) | nitration of the aromatic ring with nitric acid | -117 | -108 | 18.9 |
| CN(C)C(=S)CCc1ccccc1 + chlorine (ClCl) → CN(C)C(=S)CCc1ccccc1Cl + hydrogen chloride (Cl) | chlorination of the aromatic ring | -128 | -124 | 21.7 |
| CN(C)C(=S)CCc1ccccc1 + chlorine (ClCl) → CN(C)C(=S)CCc1cccc(Cl)c1 + hydrogen chloride (Cl) | chlorination of the aromatic ring | -124 | -121 | 21.3 |
| CN(C)C(=S)Cc1cccs1 + chlorine (ClCl) → CN(C)C(=S)Cc1sccc1Cl + hydrogen chloride (Cl) | chlorination of the aromatic ring | -123 | -119 | 20.9 |
| CN(C)C(=S)Cc1cccs1 + chlorine (ClCl) → CN(C)C(=S)C(Cl)c1cccs1 + hydrogen chloride (Cl) | chlorination of a saturated carbon | -110 | -106 | 18.6 |
| CN(C)C(=S)Cc1cccs1 + nitric acid (O[N+](=O)[O-]) → CN(C)C(=S)Cc1sccc1[N+](=O)[O-] + water (O) | nitration of the aromatic ring with nitric acid | -123 | -114 | 19.9 |
| CN(C)C(=S)Cc1cccs1 + methane (C) → 2-ethylthiophene (CCc1cccs1) + CN(C)C=S | exchange of groups with methane | 19 | 7 | -1.2 |
| CN(C)C(=S)Cc1cccs1 + methane (C) → CC(=S)N(C)C + 2-methylthiophene (Cc1cccs1) | exchange of groups with methane | 11 | -3 | 0.5 |
| CN(C)C(=S)Cc1cccs1 + chlorine (ClCl) → CN(CCl)C(=S)Cc1cccs1 + hydrogen chloride (Cl) | chlorination of a saturated carbon | -125 | -121 | 21.2 |
| CN(C)C(=S)Cc1cccs1 + nitric acid (O[N+](=O)[O-]) → CN(C)C(=S)Cc1ccc([N+](=O)[O-])s1 + water (O) | nitration of the aromatic ring with nitric acid | -112 | -105 | 18.4 |
| CN(C)C(=S)Cc1cccs1 + chlorine (ClCl) → CN(C)C(=S)Cc1cc(Cl)cs1 + hydrogen chloride (Cl) | chlorination of the aromatic ring | -116 | -113 | 19.9 |